Bond dissociation enthalpy by substituent (calculated, isolated molecules, 298.15 K, ±0.5 kcal/mol):

substituent: molecule | product | bond dissociation enthalpy (kcal/mol)
tert-butyl: CC(C)(C)CNc1cccc(S)c1 | CC(C)(C)C[NH] + Sc1c[c]ccc1 | 99.8
hydroxymethyl: OCCNc1cccc(S)c1 | [NH]CCO + Sc1c[c]ccc1 | 100.0
methylthio: CSCNc1cccc(S)c1 | CSC[NH] + Sc1c[c]ccc1 | 100.2
carbamoyl: NC(=O)CNc1cccc(S)c1 | [NH]CC(N)=O + Sc1c[c]ccc1 | 100.4
amino: NCNc1cccc(S)c1 | [NH]CN + Sc1c[c]ccc1 | 100.6
isopropyl: CC(C)CNc1cccc(S)c1 | CC(C)C[NH] + Sc1c[c]ccc1 | 100.7
ethyl: CCCNc1cccc(S)c1 | CCC[NH] + Sc1c[c]ccc1 | 100.7
trifluoromethyl: FC(F)(F)CNc1cccc(S)c1 | [NH]CC(F)(F)F + Sc1c[c]ccc1 | 100.8
methyl: CCNc1cccc(S)c1 | CC[NH] + Sc1c[c]ccc1 | 100.8
H: CNc1cccc(S)c1 | C[NH] + Sc1c[c]ccc1 | 100.8
ethynyl: C#CCNc1cccc(S)c1 | C#CC[NH] + Sc1c[c]ccc1 | 101.0
carboxy: O=C(O)CNc1cccc(S)c1 | [NH]CC(=O)O + Sc1c[c]ccc1 | 101.1
mercapto: SCNc1cccc(S)c1 | [NH]CS + Sc1c[c]ccc1 | 101.2
methoxycarbonyl: COC(=O)CNc1cccc(S)c1 | COC(=O)C[NH] + Sc1c[c]ccc1 | 101.2
hydroxy: OCNc1cccc(S)c1 | [NH]CO + Sc1c[c]ccc1 | 101.2
cyclopropyl: Sc1cccc(NCC2CC2)c1 | Sc1c[c]ccc1 + [NH]CC1CC1 | 101.3
vinyl: C=CCNc1cccc(S)c1 | C=CC[NH] + Sc1c[c]ccc1 | 101.3
cyano: N#CCNc1cccc(S)c1 | N#CC[NH] + Sc1c[c]ccc1 | 101.3
dimethylamino: CN(C)CNc1cccc(S)c1 | CN(C)C[NH] + Sc1c[c]ccc1 | 101.5
formyl: O=CCNc1cccc(S)c1 | [NH]CC=O + Sc1c[c]ccc1 | 101.6
aminomethyl: NCCNc1cccc(S)c1 | [NH]CCN + Sc1c[c]ccc1 | 101.6
nitro: O=[N+]([O-])CNc1cccc(S)c1 | [NH]C[N+](=O)[O-] + Sc1c[c]ccc1 | 101.7
phenyl: Sc1cccc(NCc2ccccc2)c1 | Sc1c[c]ccc1 + [NH]Cc1ccccc1 | 101.7
acetyl: CC(=O)CNc1cccc(S)c1 | CC(=O)C[NH] + Sc1c[c]ccc1 | 101.7
methylsulfonyl: CS(=O)(=O)CNc1cccc(S)c1 | CS(=O)(=O)C[NH] + Sc1c[c]ccc1 | 101.9
fluoro: FCNc1cccc(S)c1 | [NH]CF + Sc1c[c]ccc1 | 102.0
methoxy: COCNc1cccc(S)c1 | COC[NH] + Sc1c[c]ccc1 | 102.0
benzyl: Sc1cccc(NCCc2ccccc2)c1 | Sc1c[c]ccc1 + [NH]CCc1ccccc1 | 102.3
chloro: Sc1cccc(NCCl)c1 | Sc1c[c]ccc1 + [NH]CCl | 102.8
acetamido: CC(=O)NCNc1cccc(S)c1 | CC(=O)NC[NH] + Sc1c[c]ccc1 | 102.8
bromo: Sc1cccc(NCBr)c1 | Sc1c[c]ccc1 + [NH]CBr | 103.7
acetoxy: CC(=O)OCNc1cccc(S)c1 | CC(=O)OC[NH] + Sc1c[c]ccc1 | 104.5